Computed geometry of C=C[C@@H](C)N/C=C/c1ccc(OC)cc1, C13H17NO (gas phase, Å, at the energy minimum)

Rotational constants (GHz): 1.931, 0.207, 0.195

32
C13H17NO
C -1.5605 -3.3553 -0.4348
C -1.9103 -2.8310 -1.6061
C -2.6020 -1.5029 -1.7970
C -3.9601 -1.7126 -2.4573
N -2.7838 -0.7282 -0.5936
C -1.7396 -0.0971 0.0512
C -0.4612 -0.0332 -0.3604
C 0.5719 0.7570 0.3124
C 0.2790 1.8611 1.1289
C 1.2775 2.5662 1.7740
C 2.6158 2.2031 1.6100
O 3.5256 2.9673 2.2783
C 4.8853 2.6247 2.1125
C 2.9362 1.1286 0.7887
C 1.9155 0.4227 0.1524
H -1.7229 -2.8193 0.4902
H -1.0891 -4.3251 -0.3760
H -1.7135 -3.3810 -2.5208
H -1.9859 -0.8956 -2.4683
H -4.6147 -2.2799 -1.7939
H -3.8549 -2.2771 -3.3820
H -4.4263 -0.7548 -2.6791
H -3.5581 -1.0002 -0.0136
H -2.0433 0.4152 0.9561
H -0.1419 -0.6214 -1.2114
H -0.7459 2.1881 1.2414
H 1.0458 3.4188 2.3965
H 5.4493 3.3385 2.7037
H 5.1881 2.7000 1.0662
H 5.0861 1.6142 2.4735
H 3.9611 0.8275 0.6354
H 2.1769 -0.4182 -0.4774